## Bonds broken and formed, computed (gas phase, 298.15 K, bond dissociation enthalpies in kJ/mol, ±2 kJ/mol)

C#CCN(C)C(=O)CC(C)(C)C + hydrogen peroxide (OO) → CC(C)(C)CO + C#CCN(C)C(=O)O
Broken: C-C in C#CCN(C)C(=O)CC(C)(C)C 356.4, O-O in hydrogen peroxide (OO) 209.5
Formed: C-O in CC(C)(C)CO 397.2, C-O in C#CCN(C)C(=O)O 451.3
ΔH = 565.9 - 848.5 = -282.6 kJ/mol

N#CC(N)C(=O)NCCl + hydrogen ([H][H]) → CNC(=O)C(N)C#N + hydrogen chloride (Cl)
Broken: C-Cl in N#CC(N)C(=O)NCCl 323.8, H-H in hydrogen ([H][H]) 435.4
Formed: C-H in CNC(=O)C(N)C#N 392.7, Cl-H in hydrogen chloride (Cl) 431.1
ΔH = 759.2 - 823.8 = -64.6 kJ/mol

CC(=O)Oc1cccc(OCN)c1 + hydrogen ([H][H]) → acetic acid (CC(=O)O) + NCOc1ccccc1
Broken: O-C in CC(=O)Oc1cccc(OCN)c1 420.3, H-H in hydrogen ([H][H]) 435.4
Formed: O-H in acetic acid (CC(=O)O) 457.3, C-H in NCOc1ccccc1 470.1
ΔH = 855.7 - 927.4 = -71.7 kJ/mol